Proton affinities, computed (isolated molecules, 298.15 K, from a machine-learned potential, ±0.5 kcal/mol):

FC(F)c1nccs1

| ion formed | atom | proton affinity (kcal/mol) |
| --- | --- | --- |
| FC(F)c1[nH+]ccs1 | N | 208.8 |

Nc1c[nH]c(Br)n1

| ion formed | atom | proton affinity (kcal/mol) |
| --- | --- | --- |
| Nc1c[nH]c(Br)[nH+]1 | N | 223.3 |
| [NH3+]c1c[nH]c(Br)n1 | N | 210.1 |

CN(C)COC(=O)Cc1ccccc1

| ion formed | atom | proton affinity (kcal/mol) |
| --- | --- | --- |
| C[NH+](C)COC(=O)Cc1ccccc1 | N | 227.5 |

C#Cc1ccc(OP(=O)(OC)OC)cc1

| ion formed | atom | proton affinity (kcal/mol) |
| --- | --- | --- |
| C#Cc1ccc(OP(=[OH+])(OC)OC)cc1 | O | 211.2 |
| C#Cc1ccc(OP(=O)(OC)[OH+]C)cc1 | O | 181.9 |
| C#Cc1ccc([OH+]P(=O)(OC)OC)cc1 | O | 181.6 |

COC1CC(N(C)C)CO1

| ion formed | atom | proton affinity (kcal/mol) |
| --- | --- | --- |
| COC1CC([NH+](C)C)CO1 | N | 234.4 |
| C[OH+]C1CC(N(C)C)CO1 | O | 200.6 |

C1COC2NCCC2C1

| ion formed | atom | proton affinity (kcal/mol) |
| --- | --- | --- |
| C1COC2[NH2+]CCC2C1 | N | 229.7 |

C#CCC(=O)C=CCC(C)C

| ion formed | atom | proton affinity (kcal/mol) |
| --- | --- | --- |
| C#CCC(=[OH+])C=CCC(C)C | O | 209.2 |

CN(CC(F)(F)F)C(=O)CN

| ion formed | atom | proton affinity (kcal/mol) |
| --- | --- | --- |
| CN(CC(F)(F)F)C(=O)C[NH3+] | N | 220.8 |
| CN(CC(F)(F)F)C(=[OH+])CN | O | 220.2 |

ONc1nnc[nH]1

| ion formed | atom | proton affinity (kcal/mol) |
| --- | --- | --- |
| ONc1n[nH+]c[nH]1 | N | 222.8 |
| ONc1[nH]cn[nH+]1 | N | 222.4 |
| O[NH2+]c1nnc[nH]1 | N | 188.9 |

CCCNC(=O)C(N)NC(C)=O

| ion formed | atom | proton affinity (kcal/mol) |
| --- | --- | --- |
| CCCNC(=[OH+])C(N)NC(C)=O | O | 224.1 |
| CCCNC(=O)C(N)NC(C)=[OH+] | O | 220.5 |
| CCCNC(=O)C([NH3+])NC(C)=O | N | 220.2 |

COC(=O)c1ccc(C(N)=O)nn1

| ion formed | atom | proton affinity (kcal/mol) |
| --- | --- | --- |
| COC(=O)c1ccc(C(N)=O)n[nH+]1 | N | 217.3 |
| COC(=O)c1ccc(C(N)=O)[nH+]n1 | N | 213.8 |
| COC(=O)c1ccc(C(N)=[OH+])nn1 | O | 205.9 |
| COC(=[OH+])c1ccc(C(N)=O)nn1 | O | 202.8 |